Isomers, calculated (gas phase, 298.15 K):

C12H15FN2O3 (±3 kJ/mol):

isomer	ΔH relative to the lowest isomer listed (kJ/mol)
C#CC[C@](C)(F)[C@@](C)(c1conn1)[C@@H](C)C(=O)O	125
CCO[C@H](c1nc(OC)c(C)o1)c1[nH]ccc1F	5
CC(=O)Nc1cccc(F)c1CO[C@H]1CCON1	0

C2H2N4O2S (±1.7 kJ/mol):

isomer	ΔH relative to the lowest isomer listed (kJ/mol)
O=[N+]([O-])Cc1nnns1	118
N#CNC(=S)N[N+](=O)[O-]	99
O/N=C\Oc1nnsn1	0

C13H15NO (±1 kJ/mol):

isomer	ΔH relative to the lowest isomer listed (kJ/mol)
CC(C)/C=C(/O)Cc1ccc(C#N)cc1	4
CC(C)/C=C(\O)Cc1ccc(C#N)cc1	0

C11H10N2O (±3 kJ/mol):

isomer	ΔH relative to the lowest isomer listed (kJ/mol)
N#Cc1ccc(C/C=C/C(N)=O)cc1	3
N#Cc1ccc(/C=C/CC(N)=O)cc1	0